## Computed bonds broken and formed (gas phase, 298.15 K, bond dissociation enthalpies in kcal/mol, from a machine-learned potential, ±0.5 kcal/mol)

CCCCC(C)OC(C)=O + [H][H] (hydrogen) → CCC (propane) + CC(=O)OC(C)C: ΔH -9.9 kcal/mol
  broken: C-C in CCCCC(C)OC(C)=O 90.3, H-H in [H][H] (hydrogen) 104.1
  formed: C-H in CCC (propane) 101.4, C-H in CC(=O)OC(C)C 102.9

CCCCC(C)P(C)(C)=O + ClCl (chlorine) → CCCCC(Cl)P(C)(C)=O + CCl (chloromethane): ΔH -21.9 kcal/mol
  broken: C-C in CCCCC(C)P(C)(C)=O 86.0, Cl-Cl in ClCl (chlorine) 57.8
  formed: C-Cl in CCCCC(Cl)P(C)(C)=O 82.1, C-Cl in CCl (chloromethane) 83.6